## Computed geometry (gas phase, Å, at the energy minimum)

33
C9H16BF4NO2
H -2.169 2.735 -0.591
H -0.295 0.481 -2.103
C 1.331 -1.803 0.682
C -1.272 2.367 -0.098
C 2.596 -0.979 0.701
C -0.039 0.281 0.355
H 1.597 1.256 -0.654
H 3.042 -0.950 -0.297
H 1.068 2.093 0.797
H 0.974 -1.904 1.710
N -1.081 0.959 -0.453
H 2.005 0.347 2.246
O 1.375 -2.189 -2.211
H -0.635 -1.743 -0.089
C -2.338 0.240 -0.570
C -3.120 -0.053 0.701
H -2.182 -0.720 -1.058
C 0.264 -1.127 -0.190
H -3.007 0.819 -1.205
F -3.342 1.045 1.433
C 2.328 0.419 1.205
H -1.385 2.524 0.978
O 0.205 -0.190 -2.607
C 1.248 1.107 0.373
H 1.549 -2.799 0.300
H -0.379 0.191 1.396
H 3.248 1.004 1.187
F -4.313 -0.569 0.382
B 0.632 -1.146 -1.741
F -2.509 -0.939 1.496
H 1.503 -2.126 -3.160
F 3.531 -1.587 1.537
H -0.431 2.955 -0.453

Structure: CN(CC(F)(F)F)[C@@H]1CC[C@@H](F)C[C@@H]1B(O)O

29
C10H16OS2
C -2.922 -0.172 -1.810
H -1.678 1.586 -2.058
H 0.308 0.169 -1.966
H 1.889 -1.620 3.262
C -2.127 1.008 -1.247
H -2.663 -1.976 -2.981
C -0.029 -0.375 -1.078
C 2.226 -1.266 2.288
H -1.459 -0.072 0.484
H -2.786 1.676 -0.692
H 0.426 0.716 2.521
S -0.751 -1.934 -1.611
C 1.308 1.085 1.997
H 1.457 2.124 2.286
S 0.865 -1.703 1.162
O -0.221 1.560 0.155
C -1.028 0.502 -0.346
H 3.116 -1.831 2.018
C 2.527 0.237 2.340
C 1.062 1.021 0.500
H -3.708 0.203 -2.468
H 1.813 1.634 -0.008
H -1.596 -0.655 -3.452
C 1.129 -0.416 -0.088
H -3.410 -0.707 -0.994
C -2.060 -1.154 -2.598
H 3.330 0.474 1.637
H 2.904 0.485 3.333
H 2.081 -0.597 -0.585

Structure: C1CS[C@@H]2[C@@H]3SCCC[C@@H]3O[C@H]2C1

29
C10H16OS2
S -1.431 -1.664 -1.460
C 3.426 -0.304 -0.781
H -3.443 -1.413 0.794
C 3.466 0.202 0.661
C -3.122 -1.016 -1.289
H 1.060 -0.637 1.333
H -3.782 -1.822 -1.606
H -1.091 -0.870 1.167
H 1.112 0.896 -1.266
H 3.504 -0.659 1.332
H -2.882 0.798 1.700
H -4.525 -0.210 0.109
H -3.235 -0.194 -2.000
C 2.277 1.090 1.054
O -0.197 0.977 1.171
C -0.695 -0.154 -0.811
S 1.959 -1.296 -1.198
C -3.488 -0.554 0.122
H 3.467 0.535 -1.480
C 1.011 0.320 0.796
C 0.827 0.011 -0.693
H 4.283 -0.945 -0.981
C -1.165 0.084 0.627
H 2.273 2.012 0.469
H -2.694 1.473 0.081
C -2.591 0.562 0.676
H 2.352 1.363 2.107
H -1.071 0.659 -1.435
H 4.395 0.759 0.800

Structure: C1CS[C@@H]2[C@@H]3SCCC[C@H]3O[C@H]2C1

31
C12H16O3
C -0.452 3.162 0.441
C 1.868 -0.202 -0.975
H 2.438 -1.048 -1.326
C -0.601 -4.611 -0.764
H -1.833 3.141 -1.237
C 1.521 2.176 -0.796
H 3.166 1.269 -1.835
O -1.792 -4.451 -0.030
H 1.844 3.184 -1.021
C 0.358 1.985 -0.051
C 0.707 -0.406 -0.229
C -0.505 3.199 1.967
H -2.409 2.266 0.181
H 0.054 4.067 0.095
H -1.769 -3.563 0.347
C 2.270 1.095 -1.255
H -2.418 4.028 0.176
H -0.662 -4.139 -1.751
H -1.055 4.076 2.309
C -1.861 3.149 -0.149
H 1.517 -4.653 -0.377
O 0.984 -2.732 -0.403
H -0.933 0.477 0.799
C -0.038 0.679 0.226
H 0.496 3.230 2.396
H 0.523 -4.172 1.020
H -0.480 -5.683 -0.919
H -1.010 2.314 2.356
O -0.783 -1.978 0.760
C 0.214 -1.766 0.103
C 0.641 -4.093 -0.060

Structure: CC(C)c1cccc(C(=O)OCCO)c1

16
C2H8NO4P
H 0.145 -1.981 1.310
H -1.959 -0.885 0.615
H -0.716 1.118 -1.151
O 1.727 -0.534 -2.529
H 0.953 -0.402 1.387
O 0.447 -1.102 -0.486
O -0.112 0.893 -1.899
P 1.092 0.134 -1.255
N -1.210 1.057 0.636
C -1.191 -0.321 1.143
H -0.504 1.612 1.106
H -1.404 -0.381 2.215
O 2.003 0.901 -0.409
C 0.155 -0.971 0.907
H 2.677 -0.628 -2.420
H -2.104 1.490 0.829

Structure: NCCOP(=O)(O)O

28
C14H12O2
H -0.230 1.436 -4.397
H -0.717 3.415 2.096
C 0.875 1.217 -2.568
H 0.721 -0.622 3.625
H 1.777 0.782 -0.671
C 0.325 -0.429 1.537
C 0.355 1.056 1.671
C -1.128 -0.009 -3.086
C 0.955 0.569 -1.342
C -1.046 -0.658 -1.860
C 0.089 -1.086 0.321
O 1.167 1.661 2.327
H -1.804 -1.377 -1.576
H 0.570 -3.101 3.615
H -1.506 3.388 0.492
H -0.140 -2.999 -0.607
H 0.112 -4.284 1.483
H -1.943 -0.233 -3.759
H 1.632 1.938 -2.843
C -0.009 -0.371 -0.972
C 0.172 -3.205 1.505
H 0.274 3.452 0.627
C 0.518 -1.159 2.709
C 0.433 -2.543 2.700
C 0.015 -2.482 0.330
C -0.644 3.071 1.068
C -0.168 0.931 -3.443
O -0.657 1.641 1.019

Structure: COC(=O)c1ccccc1-c1ccccc1